Conformers of CP(C)COCOCCN (calculated, isolated molecules, atoms numbered as in the SMILES, hydrogens last, machine-learned potential, ±0.1 kcal/mol)

conformer	shape	energy above the lowest (kcal/mol)
1	C1-P2-C4-O5 71°; P2-C4-O5-C6 -175°; C4-O5-C6-O7 63°; O5-C6-O7-C8 63°; C6-O7-C8-C9 -171°	0.00
2	C1-P2-C4-O5 53°; P2-C4-O5-C6 -174°; C4-O5-C6-O7 67°; O5-C6-O7-C8 64°; C6-O7-C8-C9 174°	0.43
3	C1-P2-C4-O5 49°; P2-C4-O5-C6 170°; C4-O5-C6-O7 -67°; O5-C6-O7-C8 -66°; C6-O7-C8-C9 180°	0.51
4	C1-P2-C4-O5 -50°; P2-C4-O5-C6 -174°; C4-O5-C6-O7 66°; O5-C6-O7-C8 66°; C6-O7-C8-C9 178°	0.56
5	C1-P2-C4-O5 51°; P2-C4-O5-C6 -174°; C4-O5-C6-O7 -67°; O5-C6-O7-C8 -76°; C6-O7-C8-C9 83°	1.10